## Bond lengths and angles, calculated (gas phase, atoms numbered as in the SMILES, hydrogens last)

### N[C@@H]1CC[C@@H](/N=C/c2ccc3n[nH]cc3c2)C1

bond     length (Å)
N1-C2    1.459
C2-C3    1.523
C3-C4    1.533
C4-C5    1.552
C5-N6    1.454
N6=C7    1.272
C7-C8    1.466
C8:C9    1.434
C9:C10   1.364
C10:C11  1.419
C11:N12  1.342
N12:N13  1.342
N13:C14  1.347
C14:C15  1.391
C15:C16  1.415
C5-C17   1.534
C17-C2   1.522
C16:C8   1.373
C15:C11  1.425

angle      value (degrees)
N1-C2-C3   112.3
N1-C2-C17  112.1
C3-C2-C17  101.9
C2-C3-C4   103.8
C3-C4-C5   106.0
C4-C5-N6   109.3
C4-C5-C17  104.7
N6-C5-C17  109.8
C5-N6-C7   117.3
N6-C7-C8   122.8
C7-C8-C9   120.0
C7-C8-C16  119.0
C9-C8-C16  121.0
C8-C9-C10  121.9

### N[C@@H]1CC[C@@H](/N=C\c2ccc3n[nH]cc3c2)C1

bond     length (Å)
N1-C2    1.465
C2-C3    1.525
C3-C4    1.531
C4-C5    1.550
C5-N6    1.457
N6=C7    1.274
C7-C8    1.484
C8:C9    1.434
C9:C10   1.367
C10:C11  1.416
C11:N12  1.344
N12:N13  1.341
N13:C14  1.347
C14:C15  1.392
C15:C16  1.414
C5-C17   1.541
C17-C2   1.524
C16:C8   1.374
C15:C11  1.425

angle      value (degrees)
N1-C2-C3   109.0
N1-C2-C17  109.2
C3-C2-C17  102.1
C2-C3-C4   103.8
C3-C4-C5   105.6
C4-C5-N6   110.7
C4-C5-C17  105.1
N6-C5-C17  109.0
C5-N6-C7   121.1
N6-C7-C8   130.5
C7-C8-C9   122.2
C7-C8-C16  117.5
C9-C8-C16  120.3
C8-C9-C10  122.2

### N[C@@H]1CC[C@H](/N=C/c2ccc3n[nH]cc3c2)C1

bond     length (Å)
N1-C2    1.461
C2-C3    1.534
C3-C4    1.537
C4-C5    1.551
C5-N6    1.456
N6=C7    1.272
C7-C8    1.465
C8:C9    1.434
C9:C10   1.364
C10:C11  1.419
C11:N12  1.342
N12:N13  1.342
N13:C14  1.347
C14:C15  1.391
C15:C16  1.415
C5-C17   1.540
C17-C2   1.526
C16:C8   1.373
C15:C11  1.425

angle      value (degrees)
N1-C2-C3   115.0
N1-C2-C17  109.5
C3-C2-C17  101.5
C2-C3-C4   104.4
C3-C4-C5   106.1
C4-C5-N6   109.3
C4-C5-C17  104.8
N6-C5-C17  109.9
C5-N6-C7   117.6
N6-C7-C8   123.0
C7-C8-C9   120.2
C7-C8-C16  118.8
C9-C8-C16  121.0
C8-C9-C10  121.9

### 2-acetylthiophene (CC(=O)c1cccs1)

bond   length (Å)
C1-C2  1.507
C2=O3  1.216
C2-C4  1.472
C4:C5  1.375
C5:C6  1.415
C6:C7  1.370
C7:S8  1.705
S8:C4  1.718

angle     value (degrees)
C1-C2-O3  122.0
C1-C2-C4  117.2
O3-C2-C4  120.7
C2-C4-C5  129.1
C2-C4-S8  119.4
C5-C4-S8  111.5
C4-C5-C6  112.6
C5-C6-C7  111.9
C6-C7-S8  112.5
C7-S8-C4  91.6

### CC[C@@H]1CCC=C[C@@H]1CCl

bond     length (Å)
C1-C2    1.524
C2-C3    1.531
C3-C4    1.530
C4-C5    1.525
C5-C6    1.499
C6=C7    1.335
C7-C8    1.509
C8-C9    1.520
C9-Cl10  1.789
C8-C3    1.537

angle       value (degrees)
C1-C2-C3    113.2
C2-C3-C4    112.7
C2-C3-C8    112.8
C4-C3-C8    107.6
C3-C4-C5    111.5
C4-C5-C6    111.2
C5-C6-C7    122.9
C6-C7-C8    123.7
C7-C8-C9    108.2
C7-C8-C3    111.4
C9-C8-C3    114.5
C8-C9-Cl10  112.0

### CC(=O)Nc1cncc(C#N)c1

bond     length (Å)
C1-C2    1.508
C2=O3    1.213
C2-N4    1.376
N4-C5    1.397
C5:C6    1.400
C6:N7    1.327
N7:C8    1.332
C8:C9    1.393
C9-C10   1.434
C10#N11  1.158
C9:C12   1.394
C12:C5   1.391

angle       value (degrees)
C1-C2-O3    122.8
C1-C2-N4    114.0
O3-C2-N4    123.1
C2-N4-C5    127.7
N4-C5-C6    117.4
N4-C5-C12   124.4
C6-C5-C12   118.2
C5-C6-N7    124.4
C6-N7-C8    117.6
N7-C8-C9    122.2
C8-C9-C10   119.5
C8-C9-C12   120.3
C10-C9-C12  120.1
C9-C10-N11  179.2